**Isomers (calculated, isolated molecules, 298.15 K, ±0.01 eV)**

**C8H13F3O3Si**

isomer: relative enthalpy (eV)
C[Si](C)(C)/C(O)=C/C(=O)COC(F)(F)F: 0.000
C[Si](C)(C)/C(O)=C\C(=O)COC(F)(F)F: 0.335

**C15H15N7O**

NCc1ccc(NCc2cccnc2/C=N/c2nnno2)cc1: 0.000
NCc1ccc(NCc2cccnc2/C=N\c2nnno2)cc1: 0.144

**C7H13NO2**

COC[C@H]1N[C@@H]1CC(C)=O: 0.000
COC[C@H]1N[C@H]1CC(C)=O: 0.040

**C4H9NO3**

NC(=O)C[C@H](O)CO: 0.000
CO[C@H](O)C(=O)CN: 1.178
COCCC(=O)NO: 2.211
COCC/C(O)=N/O: 2.368
CO[C@H](C)C[N+](=O)[O-]: 3.601
COCCC[N+](=O)[O-]: 3.668

**C8H14O**

C=C[C@H](C)C[C@@H](O)C=C: 0.000
C=C[C@H](C)C[C@H](O)C=C: 0.018

**C10H19N**

CN(C)/C=C/C=C/C(C)(C)C: 0.000
CN(C)/C=C/C=C\C(C)(C)C: 0.139
CN(C)/C=C\C=C\C(C)(C)C: 0.192
CN(C)/C=C\C=C/C(C)(C)C: 0.366